**Electron affinities of radicals (computed, gas phase, 298.15 K, machine-learned potential, ±0.02 eV)**

radical	anion	electron affinity (eV)
CC(=CC[O])c1ccco1	CC(=CC[O-])c1ccco1	1.980